# Calculated electron affinities of radicals (isolated molecules, 298.15 K, ±0.03 eV)

radical: anion; electron affinity (eV)
CC(C)c1nc(CC(B(O)O)C2(CN)C[N]2)cs1: CC(C)c1nc(CC(B(O)O)C2(CN)C[N-]2)cs1; 1.380
[CH2]C(=O)OC1CCCC(C=O)N1: [CH2-]C(=O)OC1CCCC(C=O)N1; 2.062
C#CCC=COC([CH2])=O: C#CCC=COC([CH2-])=O; 2.262
O=C(NC1CC1)c1cc([S])nnc1CCCc1cccnn1: O=C(NC1CC1)c1cc([S-])nnc1CCCc1cccnn1; 2.933
[C]#CCC=COC(C)=O: [C-]#CCC=COC(C)=O; 3.108
CC(C)c1nc(CC(B([O])O)C2(CN)CN2)cs1: CC(C)c1nc(CC(B([O-])O)C2(CN)CN2)cs1; 3.215
O=C([N]C1CC1)c1cc(S)nnc1CCCc1cccnn1: O=C([N-]C1CC1)c1cc(S)nnc1CCCc1cccnn1; 3.530
[C]#CCCN(C)C(=O)C[N+](=O)[O-]: [C-]#CCCN(C)C(=O)C[N+](=O)[O-]; 3.637